Bond dissociation enthalpy by substituent, calculated (gas phase, 298.15 K, ±1.8 kJ/mol):

substituent      molecule              product                        bond dissociation enthalpy (kJ/mol)
chloro           ClC1CCCCC1            ClC1CC[CH]CC1 + [H]            415.6
isopropyl        CC(C)C1CCCCC1         CC(C)C1CC[CH]CC1 + [H]         414.1
methoxy          COC1CCCCC1            COC1CC[CH]CC1 + [H]            415.1
tert-butyl       CC(C)(C)C1CCCCC1      CC(C)(C)C1CC[CH]CC1 + [H]      414.3
mercapto         SC1CCCCC1             SC1CC[CH]CC1 + [H]             414.9
hydroxymethyl    OCC1CCCCC1            OCC1CC[CH]CC1 + [H]            414.4
aminomethyl      NCC1CCCCC1            NCC1CC[CH]CC1 + [H]            414.5
trifluoromethyl  FC(F)(F)C1CCCCC1      FC(F)(F)C1CC[CH]CC1 + [H]      415.5
methyl           CC1CCCCC1             CC1CC[CH]CC1 + [H]             414.3
cyano            N#CC1CCCCC1           N#CC1CC[CH]CC1 + [H]           415.1
ethynyl          C#CC1CCCCC1           C#CC1CC[CH]CC1 + [H]           415.1
vinyl            C=CC1CCCCC1           C=CC1CC[CH]CC1 + [H]           414.5
bromo            BrC1CCCCC1            BrC1CC[CH]CC1 + [H]            415.6
acetoxy          CC(=O)OC1CCCCC1       CC(=O)OC1CC[CH]CC1 + [H]       415.6
H                C1CCCCC1              [CH]1CCCCC1 + [H]              414.1
methylthio       CSC1CCCCC1            CSC1CC[CH]CC1 + [H]            415.0
carboxy          O=C(O)C1CCCCC1        O=C(O)C1CC[CH]CC1 + [H]        415.2
formyl           O=CC1CCCCC1           O=CC1CC[CH]CC1 + [H]           415.0
methylsulfonyl   CS(=O)(=O)C1CCCCC1    CS(=O)(=O)C1CC[CH]CC1 + [H]    415.8
nitro            O=[N+]([O-])C1CCCCC1  O=[N+]([O-])C1CC[CH]CC1 + [H]  416.4
hydroxy          OC1CCCCC1             OC1CC[CH]CC1 + [H]             415.1
benzyl           c1ccc(CC2CCCCC2)cc1   [CH]1CCC(Cc2ccccc2)CC1 + [H]   414.3
dimethylamino    CN(C)C1CCCCC1         CN(C)C1CC[CH]CC1 + [H]         414.6
carbamoyl        NC(=O)C1CCCCC1        NC(=O)C1CC[CH]CC1 + [H]        415.2
phenyl           c1ccc(C2CCCCC2)cc1    [CH]1CCC(c2ccccc2)CC1 + [H]    414.4
methoxycarbonyl  COC(=O)C1CCCCC1       COC(=O)C1CC[CH]CC1 + [H]       415.2
amino            NC1CCCCC1             NC1CC[CH]CC1 + [H]             414.7
cyclopropyl      C1CCC(C2CC2)CC1       [CH]1CCC(C2CC2)CC1 + [H]       414.4
acetyl           CC(=O)C1CCCCC1        CC(=O)C1CC[CH]CC1 + [H]        414.2
ethyl            CCC1CCCCC1            CCC1CC[CH]CC1 + [H]            414.4
acetamido        CC(=O)NC1CCCCC1       CC(=O)NC1CC[CH]CC1 + [H]       415.0
fluoro           FC1CCCCC1             FC1CC[CH]CC1 + [H]             415.6

substituent    molecule       product                bond dissociation enthalpy (kJ/mol)
methoxymethyl  CCC(F)COC      [CH2]C + COC[CH]F      384.3
vinyl          C=CC(F)CC      C=C[CH]F + [CH2]C      318.1
2-furyl        CCC(F)c1ccco1  [CH2]C + F[CH]c1ccco1  331.6
H              CCCF           [CH2]C + [CH2]F        383.5
methoxy        CCC(F)OC       [CH2]C + CO[CH]F       387.3
fluoro         CCC(F)F        [CH2]C + F[CH]F        401.0

substituent      molecule                    product                           bond dissociation enthalpy (kJ/mol)
hydroxymethyl    CN(C)CNC(=O)NCCO            CN(C)C[NH] + O=[C]NCCO            409.0
isopropyl        CC(C)CNC(=O)NCN(C)C         CC(C)CN[C]=O + CN(C)C[NH]         403.9
methylthio       CSCNC(=O)NCN(C)C            CSCN[C]=O + CN(C)C[NH]            403.0
mercapto         CN(C)CNC(=O)NCS             CN(C)C[NH] + O=[C]NCS             412.3
phenyl           CN(C)CNC(=O)NCc1ccccc1      CN(C)C[NH] + O=[C]NCc1ccccc1      400.6
H                CNC(=O)NCN(C)C              CN[C]=O + CN(C)C[NH]              393.6
carboxy          CN(C)CNC(=O)NCC(=O)O        CN(C)C[NH] + O=[C]NCC(=O)O        410.9
aminomethyl      CN(C)CNC(=O)NCCN            CN(C)C[NH] + NCCN[C]=O            398.8
tert-butyl       CN(C)CNC(=O)NCC(C)(C)C      CN(C)C[NH] + CC(C)(C)CN[C]=O      403.5
ethynyl          C#CCNC(=O)NCN(C)C           C#CCN[C]=O + CN(C)C[NH]           405.3
methylsulfonyl   CN(C)CNC(=O)NCS(C)(=O)=O    CN(C)C[NH] + CS(=O)(=O)CN[C]=O    418.8
trifluoromethyl  CN(C)CNC(=O)NCC(F)(F)F      CN(C)C[NH] + O=[C]NCC(F)(F)F      412.2
formyl           CN(C)CNC(=O)NCC=O           CN(C)C[NH] + O=[C]NCC=O           404.7
acetoxy          CC(=O)OCNC(=O)NCN(C)C       CC(=O)OCN[C]=O + CN(C)C[NH]       397.6
acetyl           CC(=O)CNC(=O)NCN(C)C        CC(=O)CN[C]=O + CN(C)C[NH]        404.2
amino            CN(C)CNC(=O)NCN             CN(C)C[NH] + NCN[C]=O             404.8
chloro           CN(C)CNC(=O)NCCl            CN(C)C[NH] + O=[C]NCCl            412.1
fluoro           CN(C)CNC(=O)NCF             CN(C)C[NH] + O=[C]NCF             410.8
carbamoyl        CN(C)CNC(=O)NCC(N)=O        CN(C)C[NH] + NC(=O)CN[C]=O        412.9
hydroxy          CN(C)CNC(=O)NCO             CN(C)C[NH] + O=[C]NCO             413.9
vinyl            C=CCNC(=O)NCN(C)C           C=CCN[C]=O + CN(C)C[NH]           403.6
methoxy          COCNC(=O)NCN(C)C            COCN[C]=O + CN(C)C[NH]            404.9
bromo            CN(C)CNC(=O)NCBr            CN(C)C[NH] + O=[C]NCBr            415.9
cyano            CN(C)CNC(=O)NCC#N           CN(C)C[NH] + N#CCN[C]=O           415.2
dimethylamino    CN(C)CNC(=O)NCN(C)C         CN(C)C[NH] + CN(C)CN[C]=O         402.4
cyclopropyl      CN(C)CNC(=O)NCC1CC1         CN(C)C[NH] + O=[C]NCC1CC1         402.6
nitro            CN(C)CNC(=O)NC[N+](=O)[O-]  CN(C)C[NH] + O=[C]NC[N+](=O)[O-]  424.3
ethyl            CCCNC(=O)NCN(C)C            CCCN[C]=O + CN(C)C[NH]            401.4
methyl           CCNC(=O)NCN(C)C             CCN[C]=O + CN(C)C[NH]             402.5
benzyl           CN(C)CNC(=O)NCCc1ccccc1     CN(C)C[NH] + O=[C]NCCc1ccccc1     409.0
methoxycarbonyl  COC(=O)CNC(=O)NCN(C)C       COC(=O)CN[C]=O + CN(C)C[NH]       405.6
acetamido        CC(=O)NCNC(=O)NCN(C)C       CC(=O)NCN[C]=O + CN(C)C[NH]       405.9